Relaxed molecules: computed positions (Å); atoms in the order of the SMILES, hydrogens last

CS(=O)(=O)C1=C[C@@H](c2ccc(Cl)cc2)C1:

Bonds of each atom but hydrogen, with their lengths:
C1: S2 1.765, H16 1.087, H17 1.088, H18 1.086
S2: C1 1.765, O3 1.431, O4 1.434, C5 1.744
O3: S2 1.431
O4: S2 1.434
C5: S2 1.744, C6 1.339, C15 1.512
C6: C5 1.339, C7 1.520, H19 1.080
C7: C6 1.520, C8 1.502, C15 1.575, H20 1.090
C8: C7 1.502, C9 1.397, C14 1.392
C9: C8 1.397, C10 1.387, H21 1.083
C10: C9 1.387, C11 1.390, H22 1.081
C11: C10 1.390, Cl12 1.731, C13 1.386
Cl12: C11 1.731
C13: C11 1.386, C14 1.391, H23 1.081
C14: C8 1.392, C13 1.391, H24 1.082
C15: C5 1.512, C7 1.575, H25 1.089, H26 1.088

atom	x (Å)	y (Å)	z (Å)
C1	0.164	3.559	-2.608
S2	1.209	2.215	-2.142
O3	1.586	1.505	-3.326
O4	2.206	2.726	-1.247
C5	0.151	1.183	-1.216
C6	-0.266	-0.069	-1.444
C7	-1.008	-0.160	-0.121
C8	-0.542	-1.211	0.845
C9	0.820	-1.396	1.092
C10	1.256	-2.354	1.995
C11	0.320	-3.141	2.656
Cl12	0.859	-4.338	3.784
C13	-1.037	-2.981	2.424
C14	-1.459	-2.014	1.517
C15	-0.501	1.308	0.143
H16	-0.225	4.033	-1.710
H17	0.799	4.254	-3.154
H18	-0.634	3.186	-3.244
H19	-0.107	-0.767	-2.253
H20	-2.090	-0.214	-0.240
H21	1.549	-0.786	0.574
H22	2.310	-2.497	2.186
H23	-1.750	-3.604	2.945
H24	-2.518	-1.886	1.334
H25	-1.286	2.058	0.233
H26	0.193	1.392	0.977

N#Cc1ccc(CO/C=C/c2ccccc2)cc1:

Bonds of each atom but hydrogen, with their lengths:
N1: C2 1.158
C2: N1 1.158, C3 1.434
C3: C2 1.434, C4 1.396, C18 1.396
C4: C3 1.396, C5 1.387, H19 1.082
C5: C4 1.387, C6 1.392, H20 1.081
C6: C5 1.392, C7 1.510, C17 1.393
C7: C6 1.510, O8 1.414, H21 1.093, H22 1.088
O8: C7 1.414, C9 1.358
C9: O8 1.358, C10 1.338, H23 1.080
C10: C9 1.338, C11 1.468, H24 1.082
C11: C10 1.468, C12 1.399, C16 1.399
C12: C11 1.399, C13 1.389, H25 1.082
C13: C12 1.389, C14 1.390, H26 1.081
C14: C13 1.390, C15 1.391, H27 1.081
C15: C14 1.391, C16 1.389, H28 1.081
C16: C11 1.399, C15 1.389, H29 1.082
C17: C6 1.393, C18 1.387, H30 1.082
C18: C3 1.396, C17 1.387, H31 1.079

atom	x (Å)	y (Å)	z (Å)
N1	4.756	-0.068	3.821
C2	3.705	-0.354	3.428
C3	2.405	-0.709	2.939
C4	1.331	0.166	3.114
C5	0.076	-0.177	2.633
C6	-0.117	-1.387	1.972
C7	-1.484	-1.783	1.468
O8	-2.331	-0.681	1.206
C9	-2.064	0.044	0.089
C10	-1.046	-0.117	-0.764
C11	-0.858	0.721	-1.955
C12	0.432	0.889	-2.469
C13	0.660	1.691	-3.580
C14	-0.400	2.342	-4.201
C15	-1.690	2.171	-3.709
C16	-1.919	1.362	-2.603
C17	0.959	-2.254	1.798
C18	2.217	-1.925	2.280
H19	1.487	1.108	3.622
H20	-0.757	0.500	2.757
H21	-1.388	-2.402	0.572
H22	-2.003	-2.361	2.230
H23	-2.807	0.818	-0.037
H24	-0.275	-0.850	-0.567
H25	1.262	0.392	-1.984
H26	1.666	1.811	-3.957
H27	-0.226	2.966	-5.067
H28	-2.523	2.657	-4.197
H29	-2.932	1.211	-2.255
H30	0.817	-3.190	1.274
H31	3.053	-2.594	2.144

COCCN(C=O)CNC(C)=O:

Bonds of each atom but hydrogen, with their lengths:
C1: O2 1.412, H13 1.087, H14 1.093, H15 1.094
O2: C1 1.412, C3 1.408
C3: O2 1.408, C4 1.514, H16 1.094, H17 1.098
C4: C3 1.514, N5 1.449, H18 1.092, H19 1.090
N5: C4 1.449, C6 1.351, C8 1.456
C6: N5 1.351, O7 1.221, H20 1.098
O7: C6 1.221
C8: N5 1.456, N9 1.438, H21 1.085, H22 1.088
N9: C8 1.438, C10 1.358, H23 1.006
C10: N9 1.358, C11 1.508, O12 1.222
C11: C10 1.508, H24 1.087, H25 1.090, H26 1.085
O12: C10 1.222

atom	x (Å)	y (Å)	z (Å)
C1	-1.074	2.405	-0.644
O2	-0.098	1.837	0.204
C3	1.070	1.506	-0.510
C4	2.011	0.794	0.439
N5	1.444	-0.406	1.020
C6	1.038	-0.443	2.308
O7	0.462	-1.396	2.809
C8	1.114	-1.562	0.198
N9	-0.302	-1.795	0.106
C10	-1.049	-1.339	-0.933
C11	-2.537	-1.532	-0.785
O12	-0.556	-0.847	-1.937
H13	-1.954	2.597	-0.036
H14	-0.722	3.347	-1.072
H15	-1.328	1.718	-1.456
H16	0.822	0.868	-1.363
H17	1.566	2.411	-0.884
H18	2.933	0.546	-0.090
H19	2.269	1.461	1.262
H20	1.279	0.468	2.871
H21	1.497	-1.398	-0.804
H22	1.580	-2.439	0.642
H23	-0.753	-2.045	0.970
H24	-2.842	-1.647	0.252
H25	-2.829	-2.425	-1.337
H26	-3.043	-0.681	-1.229